# Bonds broken and formed (computed, gas phase, 298.15 K, bond dissociation enthalpies in kJ/mol, ±3 kJ/mol)

COC(=O)c1nccc(C(C)C)n1 + bromine, BrBr → COC(=O)c1nccc(Br)n1 + CC(C)Br
Broken: C-C in COC(=O)c1nccc(C(C)C)n1 413.7, Br-Br in bromine, BrBr 192.5
Formed: C-Br in COC(=O)c1nccc(Br)n1 319.4, C-Br in CC(C)Br 297.8
ΔH = 606.2 - 617.2 = -11.0 kJ/mol